Computed positions (Å), a relaxed molecule. Atoms in the order of the SMILES, hydrogens last

C=C[C@H](C[C@H](C=C)B(O)O)c1ccc(C#N)cc1

atom  x (Å)  y (Å)  z (Å)
C1    2.51   1.33   2.82
C2    1.31   1.02   2.34
C3    1.05   0.63   0.90
C4    0.18   1.69   0.21
C5    -0.14  1.36   -1.25
C6    -0.52  2.61   -2.00
C7    0.09   3.05   -3.10
B8    -1.35  0.34   -1.42
O9    -1.33  -0.78  -2.19
O10   -2.52  0.66   -0.80
C11   0.45   -0.75  0.81
C12   1.13   -1.78  0.16
C13   0.58   -3.05  0.05
C14   -0.67  -3.30  0.61
C15   -1.25  -4.61  0.50
N16   -1.72  -5.67  0.42
C17   -1.36  -2.29  1.28
C18   -0.80  -1.02  1.37
H19   3.39   1.31   2.19
H20   2.64   1.61   3.86
H21   0.44   1.04   2.99
H22   2.01   0.61   0.39
H23   -0.75  1.83   0.77
H24   0.72   2.64   0.26
H25   0.77   0.95   -1.72
H26   -1.36  3.16   -1.59
H27   0.92   2.52   -3.53
H28   -0.24  3.95   -3.60
H29   -0.47  -0.96  -2.58
H30   -3.21  0.03   -1.00
H31   2.10   -1.58  -0.27
H32   1.11   -3.83  -0.46
H33   -2.33  -2.50  1.71
H34   -1.35  -0.24  1.88